Computed reaction thermochemistry (isolated molecules, 298.15 K, ±2 to 4 kJ/mol):

reaction: ΔH (kJ/mol); Gibbs energy of reaction (kJ/mol)
C=C(C)C1CC1C=Cc1ccc([N+](=O)[O-])cc1[N+](=O)[O-] + water, O → C=C(C)C1CC1C=Cc1ccc([N+](=O)[O-])cc1 + nitric acid, O[N+](=O)[O-]: 102.0; 94.8
C=CC1CC1(Cl)C(C)=O + hydrogen chloride, Cl → C=CC1CC1C(C)=O + chlorine, ClCl: 114.7; 109.7
CC(C)C1CC1C(C)Br → C=CC1CC1C(C)C + hydrogen bromide, Br: 86.2; 41.4
OCCC1CC1C(F)(F)F → C=CC1CC1C(F)(F)F + water, O: 40.0; -8.2
C=CC1CC1C(C)O → C=CC1CC1C=C + water, O: 50.2; 3.9
C=CC1CC1C(Cl)CCC → C=CC1CC1C=CCC + hydrogen chloride, Cl: 63.6; 19.2
C=CC(C)CC=Cc1ccc(C)cc1 → C=CC1CC1C=Cc1ccc(C)cc1 + hydrogen, [H][H]: 143.9; 110.5
OC1CC1C(Br)CBr → C=CC1CC1O + bromine, BrBr: 128.0; 79.3
CCC1CC1OC → C=CC1CC1OC + hydrogen, [H][H]: 122.7; 87.8
CC(=O)OC1CC1C(C)Br → C=CC1CC1OC(C)=O + hydrogen bromide, Br: 84.5; 39.2
C=CCCC[N+](=O)[O-] → C=CC1CC1[N+](=O)[O-] + hydrogen, [H][H]: 145.5; 112.8
C=CC1CC1[Si](C)(C)CCl + hydrogen chloride, Cl → C=CC1CC1[Si](C)(C)C + chlorine, ClCl: 107.1; 103.7